Conformers of NC(=O)/C=C/C=N/[C@H]1CO1, computed (gas phase, atoms numbered as in the SMILES, hydrogens last, ±0.1 kcal/mol)

conformer: shape, relative energy (kcal/mol)
- 1: H11-N1-C2-O3 174°; N1-C2-C4-C5 179°; C4-C5-C6-N7 -180°; C6-N7-C8-C9 -78°, 0.00
- 2: H11-N1-C2-O3 -162°; N1-C2-C4-C5 20°; C4-C5-C6-N7 180°; C6-N7-C8-C9 -77°, 0.75
- 3: H11-N1-C2-O3 179°; N1-C2-C4-C5 -180°; C4-C5-C6-N7 179°; C6-N7-C8-C9 151°, 1.75
- 4: H11-N1-C2-O3 176°; N1-C2-C4-C5 -180°; C4-C5-C6-N7 -1°; C6-N7-C8-C9 -79°, 1.76
- 5: H11-N1-C2-O3 9°; N1-C2-C4-C5 -20°; C4-C5-C6-N7 180°; C6-N7-C8-C9 148°, 2.21